Bond lengths and angles (calculated, isolated molecules, atoms numbered as in the SMILES, hydrogens last):

N=C(CO)CCN:

| bond | length (Å) |
| --- | --- |
| N1=C2 | 1.271 |
| C2-C3 | 1.507 |
| C3-O4 | 1.398 |
| C2-C5 | 1.509 |
| C5-C6 | 1.521 |
| C6-N7 | 1.464 |

| angle | value (degrees) |
| --- | --- |
| N1-C2-C3 | 117.1 |
| N1-C2-C5 | 126.9 |
| C3-C2-C5 | 116.0 |
| C2-C3-O4 | 112.0 |
| C2-C5-C6 | 115.2 |
| C5-C6-N7 | 110.8 |

C#C[C@@]1(C(N)=O)c2noc(CO)c2O[C@@H]1C=O:

| bond | length (Å) |
| --- | --- |
| C1#C2 | 1.204 |
| C2-C3 | 1.456 |
| C3-C4 | 1.546 |
| C4-N5 | 1.342 |
| C4=O6 | 1.215 |
| C3-C7 | 1.506 |
| C7:N8 | 1.300 |
| N8:O9 | 1.398 |
| O9:C10 | 1.372 |
| C10-C11 | 1.485 |
| C11-O12 | 1.417 |
| C10:C13 | 1.351 |
| C13-O14 | 1.352 |
| O14-C15 | 1.445 |
| C15-C16 | 1.516 |
| C16=O17 | 1.204 |
| C15-C3 | 1.581 |
| C13:C7 | 1.399 |

| angle | value (degrees) |
| --- | --- |
| C1-C2-C3 | 179.0 |
| C2-C3-C4 | 113.9 |
| C2-C3-C7 | 114.4 |
| C2-C3-C15 | 112.6 |
| C4-C3-C7 | 106.9 |
| C4-C3-C15 | 109.7 |
| C7-C3-C15 | 98.2 |
| C3-C4-N5 | 115.7 |
| C3-C4-O6 | 119.2 |
| N5-C4-O6 | 125.0 |
| C3-C7-N8 | 137.0 |
| C3-C7-C13 | 109.4 |
| N8-C7-C13 | 113.5 |
| C7-N8-O9 | 103.5 |